Calculated reaction enthalpies from bond strengths (isolated molecules, 298.15 K, bond dissociation enthalpies in kJ/mol, machine-learned potential, ±2 kJ/mol):

N#Cc1cc(N)n[nH]1 + ClCl → Cl + N#Cc1[nH]nc(N)c1Cl; broken H-C in N#Cc1cc(N)n[nH]1 510, Cl-Cl in ClCl 242; formed H-Cl in Cl 431, C-Cl in N#Cc1[nH]nc(N)c1Cl 427; ΔH 752 - 858 = -106 kJ/mol

C=CC(OC=N)C(N)=O + F → NF + C=CC(C=O)OC=N; broken N-C in C=CC(OC=N)C(N)=O 418, F-H in F 570; formed N-F in NF 292, C-H in C=CC(C=O)OC=N 375; ΔH 988 - 667 = 321 kJ/mol

CC(=O)CCOO + CCl → CCCOO + CC(=O)Cl; broken C-C in CC(=O)CCOO 357, C-Cl in CCl 350; formed C-C in CCCOO 378, C-Cl in CC(=O)Cl 352; ΔH 707 - 730 = -23 kJ/mol